# Proton affinities (computed, gas phase, 298.15 K, machine-learned potential, ±2 kJ/mol)

## C#CC1CCN(S)CC1

ion formed           atom  proton affinity (kJ/mol)
C#CC1CC[NH+](S)CC1   N     907
C#CC1CCN([SH2+])CC1  S     809

## C#CN1CCC(N)CC1

ion formed           atom  proton affinity (kJ/mol)
C#CN1CCC([NH3+])CC1  N     921
C#C[NH+]1CCC(N)CC1   N     912

## C#CN1CCC(O)CC1

ion formed          atom  proton affinity (kJ/mol)
C#C[NH+]1CCC(O)CC1  N     895

## C#CN1CCC(S)CC1

ion formed           atom  proton affinity (kJ/mol)
C#C[NH+]1CCC(S)CC1   N     880
C#CN1CCC([SH2+])CC1  S     799

## C#CN1CCCCC1

ion formed       atom  proton affinity (kJ/mol)
C#C[NH+]1CCCCC1  N     891

## C1CC(C2CC2)CCN1

ion formed            atom  proton affinity (kJ/mol)
C1CC(C2CC2)CC[NH2+]1  N     958

## C=CC1CCN(C)CC1

ion formed          atom  proton affinity (kJ/mol)
C=CC1CC[NH+](C)CC1  N     968

## C=CC1CCN(F)CC1

ion formed          atom  proton affinity (kJ/mol)
C=CC1CC[NH+](F)CC1  N     883

## C=CC1CCN(N)CC1

ion formed           atom  proton affinity (kJ/mol)
C=CC1CC[NH+](N)CC1   N     946
C=CC1CCN([NH3+])CC1  N     907

## C=CC1CCNCC1

ion formed        atom  proton affinity (kJ/mol)
C=CC1CC[NH2+]CC1  N     951

## C=CN1CCC(C)CC1

ion formed          atom  proton affinity (kJ/mol)
C=C[NH+]1CCC(C)CC1  N     942

## C=CN1CCC(S)CC1

ion formed           atom  proton affinity (kJ/mol)
C=C[NH+]1CCC(S)CC1   N     929
C=CN1CCC([SH2+])CC1  S     803